Calculated deprotonation enthalpies (isolated molecules, 298.15 K, ±0.5 kcal/mol):

COC(C)(O)C1CCC1

| ion formed | atom | deprotonation enthalpy (kcal/mol) |
| --- | --- | --- |
| COC(C)([O-])C1CCC1 | O | 362.3 |

N#CC1CCC(CO)C1

| ion formed | atom | deprotonation enthalpy (kcal/mol) |
| --- | --- | --- |
| N#CC1CCC(C[O-])C1 | O | 362.3 |
| N#C[C-]1CCC(CO)C1 | C | 372.9 |